## Torsional profiles (computed, gas phase, the rest relaxed at each angle, atoms numbered as in the SMILES, hydrogens last, ±0.004 eV)

### C=C[C@@H]1COC1=O

C1-C2-C3-C4 angle (degrees)  torsional energy (eV)
0                            0.034
15                           0.057
30                           0.074
45                           0.081
60                           0.070
75                           0.044
90                           0.018
105                          0.006
120                          0.012
135                          0.033
150                          0.062
165                          0.077
180                          0.063
195                          0.034
210                          0.009
225                          0.000
240                          0.010
255                          0.037
270                          0.070
285                          0.089
300                          0.075
315                          0.043
330                          0.020
345                          0.018

### CC(=O)Cc1cc(=O)cco1

C1-C2-C4-C5 angle (degrees)  torsional energy (eV)
0                            0.027
15                           0.017
30                           0.004
45                           0.000
60                           0.009
75                           0.022
90                           0.038
105                          0.046
120                          0.051
135                          0.042
150                          0.024
165                          0.008
180                          0.009
195                          0.008
210                          0.024
225                          0.042
240                          0.051
255                          0.046
270                          0.038
285                          0.022
300                          0.009
315                          0.000
330                          0.004
345                          0.017

### O=C1NC(=O)[C@@H](C2CC2)[C@@H]1S

C4-C6-C7-C8 angle (degrees)  torsional energy (eV)
0                            0.092
15                           0.026
30                           0.000
45                           0.010
60                           0.058
75                           0.114
90                           0.167
105                          0.173
120                          0.109
135                          0.042
150                          0.010
165                          0.021
180                          0.058
195                          0.081
210                          0.096
225                          0.095
240                          0.065
255                          0.024
270                          0.002
285                          0.010
300                          0.052
315                          0.113
330                          0.155
345                          0.145

### [SiH3]OC[C@@H]1CO1

Si1-O2-C3-C4 angle (degrees)  torsional energy (eV)
0                             0.086
15                            0.070
30                            0.046
45                            0.022
60                            0.005
75                            0.000
90                            0.005
105                           0.012
120                           0.016
135                           0.015
150                           0.009
165                           0.003
180                           0.000
195                           0.002
210                           0.008
225                           0.016
240                           0.022
255                           0.022
270                           0.024
285                           0.031
300                           0.045
315                           0.060
330                           0.077
345                           0.088

### O=S1(=O)CCC=C1Cc1ccccc1

C6-C7-C8-C9 angle (degrees)  torsional energy (eV)
0                            0.000
15                           0.008
30                           0.032
45                           0.060
60                           0.064
75                           0.064
90                           0.073
105                          0.075
120                          0.073
135                          0.092
150                          0.137
165                          0.187
180                          0.212
195                          0.187
210                          0.137
225                          0.092
240                          0.073
255                          0.075
270                          0.073
285                          0.064
300                          0.064
315                          0.060
330                          0.032
345                          0.008